Conformers, computed (isolated molecules, atoms numbered as in the SMILES, hydrogens last, machine-learned potential, ±0.4 kJ/mol)

CC(=O)O[C@@H]1CC[C@@H](C(=O)O)C1

| conformer | shape | relative energy (kJ/mol) |
| --- | --- | --- |
| 1 | C1-C2-O4-C5 179°; C2-O4-C5-C6 -81°; C7-C8-C9-O10 93°; C8-C9-O11-H22 177° | 0.00 |
| 2 | C1-C2-O4-C5 180°; C2-O4-C5-C6 -167°; C7-C8-C9-O10 17°; C8-C9-O11-H22 -177° | 0.95 |
| 3 | C1-C2-O4-C5 180°; C2-O4-C5-C6 -79°; C7-C8-C9-O10 96°; C8-C9-O11-H22 177° | 1.62 |
| 4 | C1-C2-O4-C5 -180°; C2-O4-C5-C6 -78°; C7-C8-C9-O10 102°; C8-C9-O11-H22 177° | 4.28 |
| 5 | C1-C2-O4-C5 180°; C2-O4-C5-C6 -167°; C7-C8-C9-O10 18°; C8-C9-O11-H22 -176° | 5.75 |

CC(=O)O[C@@H]1CC[C@@H](C(C)(C)C)C1

| conformer | shape | relative energy (kJ/mol) |
| --- | --- | --- |
| 1 | C1-C2-O4-C5 -180°; C2-O4-C5-C6 -81°; C7-C8-C9-C10 -176° | 0.00 |
| 2 | C1-C2-O4-C5 -179°; C2-O4-C5-C6 -166°; C7-C8-C9-C10 -175° | 0.10 |
| 3 | C1-C2-O4-C5 -179°; C2-O4-C5-C6 -76°; C7-C8-C9-C10 180° | 0.56 |
| 4 | C1-C2-O4-C5 179°; C2-O4-C5-C6 -168°; C7-C8-C9-C10 -56° | 0.89 |
| 5 | C1-C2-O4-C5 -180°; C2-O4-C5-C6 -76°; C7-C8-C9-C10 57° | 2.28 |

CC(=O)O[C@@H]1CC[C@@H](C)C1

| conformer | shape | relative energy (kJ/mol) |
| --- | --- | --- |
| 1 | C1-C2-O4-C5 -180°; C2-O4-C5-C6 -77° | 0.00 |
| 2 | C1-C2-O4-C5 180°; C2-O4-C5-C6 -78° | 0.00 |
| 3 | C1-C2-O4-C5 -178°; C2-O4-C5-C6 -76° | 0.16 |
| 4 | C1-C2-O4-C5 -180°; C2-O4-C5-C6 -164° | 0.41 |
| 5 | C1-C2-O4-C5 179°; C2-O4-C5-C6 -167° | 1.68 |

CC(=O)O[C@@H]1CC[C@@H](C2CCC2)C1

| conformer | shape | relative energy (kJ/mol) |
| --- | --- | --- |
| 1 | C1-C2-O4-C5 179°; C2-O4-C5-C6 -80°; C7-C8-C9-C10 -68° | 0.00 |
| 2 | C1-C2-O4-C5 180°; C2-O4-C5-C6 -82°; C7-C8-C9-C10 -69° | 0.80 |
| 3 | C1-C2-O4-C5 -180°; C2-O4-C5-C6 -166°; C7-C8-C9-C10 -69° | 0.88 |
| 4 | C1-C2-O4-C5 -179°; C2-O4-C5-C6 -168°; C7-C8-C9-C10 52° | 2.82 |
| 5 | C1-C2-O4-C5 -179°; C2-O4-C5-C6 -168°; C7-C8-C9-C10 -66° | 2.91 |

CC(=O)O[C@@H]1CC[C@H](C2CCC2)C1

| conformer | shape | relative energy (kJ/mol) |
| --- | --- | --- |
| 1 | C1-C2-O4-C5 180°; C2-O4-C5-C6 -75°; C7-C8-C9-C10 71° | 0.00 |
| 2 | C1-C2-O4-C5 -180°; C2-O4-C5-C6 -168°; C7-C8-C9-C10 176° | 1.69 |
| 3 | C1-C2-O4-C5 178°; C2-O4-C5-C6 -170°; C7-C8-C9-C10 50° | 1.74 |
| 4 | C1-C2-O4-C5 180°; C2-O4-C5-C6 -79°; C7-C8-C9-C10 71° | 1.82 |
| 5 | C1-C2-O4-C5 179°; C2-O4-C5-C6 -166°; C7-C8-C9-C10 -55° | 3.97 |

CC(=O)O[C@@H]1CC[C@@H](CCO)C1

| conformer | shape | relative energy (kJ/mol) |
| --- | --- | --- |
| 1 | C1-C2-O4-C5 179°; C2-O4-C5-C6 -79°; C7-C8-C9-C10 -62°; C8-C9-C10-O11 -59°; C9-C10-O11-H26 -62° | 0.00 |
| 2 | C1-C2-O4-C5 179°; C2-O4-C5-C6 -78°; C7-C8-C9-C10 179°; C8-C9-C10-O11 63°; C9-C10-O11-H26 -65° | 0.17 |
| 3 | C1-C2-O4-C5 180°; C2-O4-C5-C6 -166°; C7-C8-C9-C10 -63°; C8-C9-C10-O11 -60°; C9-C10-O11-H26 -63° | 0.32 |
| 4 | C1-C2-O4-C5 -180°; C2-O4-C5-C6 -167°; C7-C8-C9-C10 -62°; C8-C9-C10-O11 -60°; C9-C10-O11-H26 -178° | 0.59 |
| 5 | C1-C2-O4-C5 -180°; C2-O4-C5-C6 -77°; C7-C8-C9-C10 -179°; C8-C9-C10-O11 178°; C9-C10-O11-H26 178° | 0.84 |